Reaction thermochemistry (calculated, gas phase, 298.15 K, machine-learned potential, ±0.7 kcal/mol)

reaction: type | heat of reaction (kcal/mol)
CC(C)(C)CCCCO + ClCl = CC(C)(C)C(Cl)CCCO + Cl: chlorination of a saturated carbon | -31.6
CC(C)(C)CCCCO + C = CCC(C)(C)C + CCCO: exchange of groups with methane | 2.7
CC(C)(C)CCCCO + ClCl = CC(C)(CCl)CCCCO + Cl: chlorination of a saturated carbon | -28.6
CC(C)(C)CCCCO = C=CCCC(C)(C)C + O: loss of water | 8.2
CC(C)(C)CCCCO = CC(C)(C)CCCC=O + [H][H]: loss of hydrogen from the alcohol | 16.2
CC(C)(C)CCCCO + C = CCCC(C)(C)C + CCO: exchange of groups with methane | 2.6
CS(=O)(=O)c1ccc(S)o1 + ClCl = CS(=O)(=O)c1cc(Cl)c(S)o1 + Cl: chlorination of the aromatic ring | -25.1
CS(=O)(=O)c1ccc(S)o1 + ClCl = O=S(=O)(CCl)c1ccc(S)o1 + Cl: chlorination of a saturated carbon | -22.7
CS(=O)(=O)c1ccc(S)o1 + ClCl = CS(=O)(=O)c1oc(S)cc1Cl + Cl: chlorination of the aromatic ring | -23.1
CS(=O)(=O)c1ccc(S)o1 + O[N+](=O)[O-] = CS(=O)(=O)c1oc(S)cc1[N+](=O)[O-] + O: nitration of the aromatic ring with nitric acid | -20.1
CS(=O)(=O)c1ccc(S)o1 + O[N+](=O)[O-] = CS(=O)(=O)c1cc([N+](=O)[O-])c(S)o1 + O: nitration of the aromatic ring with nitric acid | -26.3
CS(=O)(=O)OC(=O)CC(=O)O + C = CCC(=O)O + CS(=O)(=O)OC=O: exchange of groups with methane | 6.9
CS(=O)(=O)OC(=O)CC(=O)O + C = CCC(=O)OS(C)(=O)=O + O=CO: exchange of groups with methane | 5.2
CS(=O)(=O)OC(=O)CC(=O)O + CN = CNC(=O)CC(=O)OS(C)(=O)=O + O: condensation of the acid with methylamine | -8.6
CS(=O)(=O)OC(=O)CC(=O)O + CO = COC(=O)CC(=O)OS(C)(=O)=O + O: esterification with methanol | -5.5
CS(=O)(=O)OC(=O)CC(=O)O + ClCl = O=C(O)CC(=O)OS(=O)(=O)CCl + Cl: chlorination of a saturated carbon | -20.4
CS(=O)(=O)OC(=O)CC(=O)O + O = CS(=O)(=O)O + O=C(O)CC(=O)O: hydrolysis of the sulfonate or sulfate | -6.5
CS(=O)(=O)OC(=O)CC(=O)O + ClCl = CS(=O)(=O)OC(=O)C(Cl)C(=O)O + Cl: chlorination of a saturated carbon | -19.6
CS(=O)(=O)OC(=O)CC(=O)O = CC(=O)OS(C)(=O)=O + O=C=O: loss of carbon dioxide | -10.9
O=C(O)NF + CN = CNC(=O)NF + O: condensation of the acid with methylamine | -11.0
O=C(O)NF + O = NF + O=C(O)O: hydrolysis of the C(=O)-N bond | -2.1
O=C(O)NF + CO = COC(=O)NF + O: esterification with methanol | -5.1
CCC=CC=C=O + ClCl = O=C=CC=CCCCl + Cl: chlorination of a saturated carbon | -28.6
CCC=CC=C=O + C = C=CCC + CC=C=O: exchange of groups with methane | 8.4
CCC=CC=C=O + BrBr = CCC(Br)C(Br)C=C=O: addition of bromine to the C=C bond | -25.1
CCC=CC=C=O + C=CC=C = CCC1CC=CCC1C=C=O: Diels-Alder reaction with 1,3-butadiene | -36.0
CCC=CC=C=O + [H][H] = CCCCC=C=O: hydrogenation of the C=C bond | -24.8
CCC=CC=C=O + Br = CCCC(Br)C=C=O: addition of hydrogen bromide to the C=C bond | -13.6
CCC=CC=C=O + ClCl = CC(Cl)C=CC=C=O + Cl: chlorination of a saturated carbon | -31.2
CCC=CC=C=O + C=C = CCC1C=CC(=O)CC1: Diels-Alder reaction with ethylene | -47.3
C=C(C)C(C=O)C=CB(O)O + C=CC=C = C=C(C)C(C=O)C1CC=CCC1B(O)O: Diels-Alder reaction with 1,3-butadiene | -37.9
C=C(C)C(C=O)C=CB(O)O + ClCl = C=C(CCl)C(C=O)C=CB(O)O + Cl: chlorination of a saturated carbon | -27.1
C=C(C)C(C=O)C=CB(O)O + C#N = C=C(C)C(C=CB(O)O)C(O)C#N: addition of hydrogen cyanide to the carbonyl group | -13.5
C=C(C)C(C=O)C=CB(O)O + Cl = CC(C)(Cl)C(C=O)C=CB(O)O: addition of hydrogen chloride to the C=C bond | -16.6
C=C(C)C(C=O)C=CB(O)O + ClCl = C=C(C)C(Cl)(C=O)C=CB(O)O + Cl: chlorination of a saturated carbon | -28.0
C=C(C)C(C=O)C=CB(O)O + C = C=C(C)C(C)C=O + C=CB(O)O: exchange of groups with methane | 4.5
C=C(C)C(C=O)C=CB(O)O + Br = CC(CBr)C(C=O)C=CB(O)O: addition of hydrogen bromide to the C=C bond | -16.5
C=C(C)C(C=O)C=CB(O)O + CO = C=C(C)C(C=CB(O)O)C(O)OC: addition of methanol to the carbonyl group | -13.7